Bond lengths and angles, computed (gas phase, atoms numbered as in the SMILES, hydrogens last)

**NC(=O)/C=C/C=C\CC(=O)O**

bond,length (Å)
N1-C2,1.362
C2=O3,1.218
C2-C4,1.485
C4=C5,1.340
C5-C6,1.448
C6=C7,1.342
C7-C8,1.495
C8-C9,1.507
C9=O10,1.202
C9-O11,1.348

angle,value (degrees)
N1-C2-O3,122.2
N1-C2-C4,114.6
O3-C2-C4,123.2
C2-C4-C5,120.2
C4-C5-C6,123.4
C5-C6-C7,125.5
C6-C7-C8,125.6
C7-C8-C9,112.2
C8-C9-O10,126.2
C8-C9-O11,111.0
O10-C9-O11,122.8

**NC(=O)/C=C\C=C\CC(=O)O**

bond,length (Å)
N1-C2,1.364
C2=O3,1.220
C2-C4,1.483
C4=C5,1.345
C5-C6,1.450
C6=C7,1.340
C7-C8,1.492
C8-C9,1.506
C9=O10,1.202
C9-O11,1.349

angle,value (degrees)
N1-C2-O3,121.4
N1-C2-C4,113.7
O3-C2-C4,124.9
C2-C4-C5,125.4
C4-C5-C6,127.4
C5-C6-C7,120.9
C6-C7-C8,123.2
C7-C8-C9,112.7
C8-C9-O10,126.0
C8-C9-O11,111.2
O10-C9-O11,122.8

**CC(=O)N[C@H]1NC(=O)[C@H]1B(O)O**

bond,length (Å)
C1-C2,1.505
C2=O3,1.221
C2-N4,1.358
N4-C5,1.437
C5-N6,1.461
N6-C7,1.359
C7=O8,1.208
C7-C9,1.533
C9-B10,1.578
B10-O11,1.366
B10-O12,1.353
C9-C5,1.549

angle,value (degrees)
C1-C2-O3,122.7
C1-C2-N4,116.3
O3-C2-N4,120.9
C2-N4-C5,119.1
N4-C5-N6,114.6
N4-C5-C9,114.7
N6-C5-C9,87.6
C5-N6-C7,95.3
N6-C7-O8,134.6
N6-C7-C9,92.0
O8-C7-C9,133.3
C7-C9-B10,111.3
C7-C9-C5,85.1
B10-C9-C5,122.6